## Computed tautomeric equilibria (gas phase, 298.15 K, from a machine-learned potential, ±0.014 eV)

tautomer A: tautomer B; ΔH (A to B) (eV); ΔG (A to B) (eV)
C#CC1=CCC(=O)N1: C#Cc1ccc(O)[nH]1; 0.275; 0.275
C#CC1=CCC(O)=N1: C#Cc1ccc(O)[nH]1; -0.221; -0.239
C=CC1=CCC(N)=N1: C=Cc1ccc(N)[nH]1; -0.172; -0.199
CC=C1C=CC(N)=N1: C=Cc1ccc(N)[nH]1; 0.101; 0.084
CC=C1C=CC(=N)N1: C=Cc1ccc(N)[nH]1; 0.019; 0.032
CSC1=CCC(N)=N1: CSc1ccc(N)[nH]1; -0.185; -0.204
CSC1=CCC(=N)N1: CSc1ccc(N)[nH]1; -0.323; -0.339
CSC1=NC(N)=CC1: CSc1ccc(N)[nH]1; -0.194; -0.228
CSC1=NC(=N)CC1: CSc1ccc(N)[nH]1; 0.055; 0.033
CC1=CCC(N)=N1: Cc1ccc(N)[nH]1; -0.122; -0.166
CC1=CCC(=N)N1: Cc1ccc(N)[nH]1; -0.206; -0.224
CC1=CCC(O)=N1: Cc1ccc(O)[nH]1; -0.048; -0.080
CC1=CCC(=O)N1: Cc1ccc(O)[nH]1; 0.447; 0.433
CC1=CCC(=S)N1: Cc1ccc(S)[nH]1; -0.123; -0.148
CC1=CCC(S)=N1: Cc1ccc(S)[nH]1; -0.450; -0.465
FC1=NC(=S)CC1: Fc1ccc(S)[nH]1; -0.082; -0.077
FC1=CCC(=S)N1: Fc1ccc(S)[nH]1; -0.125; -0.134
FC1=NC(S)=CC1: Fc1ccc(S)[nH]1; -0.292; -0.266
FC1=CCC(S)=N1: Fc1ccc(S)[nH]1; -0.300; -0.306
NC1=NC(Cl)=CC1: Nc1ccc(Cl)[nH]1; -0.098; -0.135
N=C1CCC(Cl)=N1: Nc1ccc(Cl)[nH]1; -0.040; -0.061
N=C1CC=C(Cl)N1: Nc1ccc(Cl)[nH]1; -0.258; -0.289
NC1=CCC(Cl)=N1: Nc1ccc(Cl)[nH]1; -0.235; -0.272